Distorted molecules: calculated positions (Å), relaxed positions (Å), forces (eV/Å, ±0.009) and work on the way back, half of force times distance (eV); atoms in the order of the SMILES, hydrogens last

## C[S@@](=O)[C@H](Cc1ccc(Cl)cc1)C(=O)O

26
positions, relaxed positions, forces, work
C 0.296 1.555 1.284 0.295 1.561 1.284 0.210 0.755 -0.168 0.002
S 1.884 1.067 0.682 1.907 1.052 0.679 1.149 0.307 0.484 0.010
O 2.832 1.261 1.864 2.833 1.223 1.850 -0.638 -0.288 -0.648 0.010
C 1.723 -0.740 0.589 1.715 -0.766 0.573 -0.674 0.275 -0.189 0.001
C 1.079 -1.263 -0.667 1.055 -1.267 -0.715 -1.030 0.447 -2.103 0.062
C -0.273 -0.580 -1.086 -0.249 -0.605 -1.070 1.102 -0.959 0.596 0.030
C -1.461 -0.982 -0.474 -1.447 -0.986 -0.465 0.810 0.640 -0.230 0.003
C -2.626 -0.271 -0.739 -2.633 -0.322 -0.757 -2.031 -2.811 2.020 0.061
C -2.634 0.697 -1.647 -2.621 0.727 -1.667 0.477 2.656 -1.890 0.062
Cl -4.105 1.541 -2.032 -4.094 1.560 -2.027 0.078 -0.085 0.045 0.000
C -1.445 1.122 -2.284 -1.447 1.112 -2.298 -1.503 0.834 -0.891 0.004
C -0.289 0.461 -2.034 -0.269 0.438 -1.997 1.216 -0.672 0.688 0.033
C 1.095 -1.297 1.849 1.131 -1.344 1.859 1.036 -0.916 -0.031 0.040
O 0.306 -2.199 1.830 0.286 -2.199 1.855 -0.703 -0.062 -0.083 0.006
O 1.643 -0.879 2.968 1.646 -0.861 2.988 0.634 1.270 0.499 0.017
H -0.421 1.419 0.498 -0.457 1.423 0.512 -0.489 -0.085 -0.267 0.007
H 0.051 1.034 2.180 0.049 1.009 2.189 -0.250 -0.496 0.607 0.009
H 0.403 2.615 1.514 0.414 2.617 1.514 0.010 -0.037 -0.070 0.000
H 2.765 -1.018 0.548 2.772 -1.053 0.562 0.439 -0.159 0.347 0.007
H 0.918 -2.340 -0.589 0.912 -2.340 -0.594 -0.013 0.150 0.306 -0.001
H 1.790 -1.146 -1.514 1.762 -1.114 -1.531 -0.378 0.116 0.501 0.003
H -1.442 -1.779 0.242 -1.444 -1.793 0.254 -0.052 -0.209 0.198 0.003
H -3.606 -0.601 -0.274 -3.560 -0.614 -0.285 1.381 0.513 -0.516 0.031
H -1.482 1.942 -3.019 -1.459 1.921 -3.013 -0.050 -0.522 0.509 0.006
H 0.638 0.758 -2.522 0.650 0.736 -2.486 -0.213 -0.054 0.099 0.001
H 2.255 -0.094 2.779 2.253 -0.108 2.788 -0.519 -0.609 0.186 0.006

Sum of the work: 0.412 eV. Energy above the relaxed shape: 0.412 eV

## CP(C)[SiH2]CCc1ccccc1

29
positions, relaxed positions, forces, work
C -1.853 -2.959 -0.919 -1.909 -2.935 -0.937 -5.777 6.153 -1.385 0.248
P -1.245 -1.334 -1.604 -1.249 -1.321 -1.562 0.341 0.379 0.712 0.017
C -0.609 -1.812 -3.255 -0.614 -1.866 -3.212 0.012 -0.572 0.771 0.032
Si 0.750 -1.363 -0.526 0.697 -1.345 -0.448 -1.254 1.785 1.526 0.109
C 0.365 -1.237 1.384 0.392 -1.152 1.396 3.822 6.832 -2.212 0.329
C -0.542 0.006 1.759 -0.493 0.042 1.790 5.278 1.234 3.131 0.200
C 0.148 1.345 1.314 0.103 1.359 1.370 -2.846 -1.337 0.805 0.077
C -0.431 2.016 0.279 -0.376 2.046 0.257 2.551 2.703 -0.843 0.120
C 0.163 3.269 -0.169 0.214 3.238 -0.151 0.815 -0.580 2.599 0.053
C 1.237 3.798 0.634 1.292 3.761 0.553 -0.912 -2.636 -1.318 0.077
C 1.811 2.982 1.745 1.775 3.085 1.670 -1.614 6.314 -5.498 0.560
C 1.126 1.958 2.085 1.184 1.894 2.073 0.031 -6.235 3.790 0.178
H -2.195 -2.810 0.064 -2.200 -2.830 0.108 -0.163 0.161 1.360 0.029
H -1.273 -3.682 -1.015 -1.183 -3.744 -1.023 5.433 -6.331 -0.613 0.443
H -2.775 -3.203 -1.498 -2.800 -3.197 -1.506 0.518 0.174 0.292 -0.007
H 0.044 -2.656 -3.124 0.021 -2.750 -3.145 0.235 -0.572 -0.260 0.027
H -0.029 -1.035 -3.699 -0.047 -1.055 -3.667 0.173 0.718 -0.308 -0.014
H -1.443 -2.077 -3.866 -1.461 -2.089 -3.860 -0.418 -0.151 -0.623 0.003
H 1.345 -2.624 -0.652 1.375 -2.646 -0.683 0.901 -1.488 -0.507 0.038
H 1.648 -0.231 -0.966 1.563 -0.272 -0.982 -0.296 -0.518 0.113 0.022
H 1.364 -1.085 1.938 1.364 -1.070 1.891 -1.365 -0.392 -0.803 0.016
H -0.103 -1.973 1.766 -0.058 -2.081 1.760 -2.913 -5.846 2.372 0.243
H -0.634 0.072 2.930 -0.639 0.039 2.872 0.139 -0.298 -2.049 0.064
H -1.471 -0.086 1.395 -1.479 -0.065 1.335 -3.329 -0.201 -1.591 0.059
H -1.192 1.612 -0.290 -1.213 1.639 -0.297 -1.535 -0.907 -0.927 0.007
H -0.247 3.794 -1.029 -0.170 3.759 -1.018 0.198 -0.023 0.274 0.010
H 1.711 4.666 0.219 1.750 4.687 0.239 0.371 0.408 0.404 0.016
H 2.580 3.500 2.149 2.608 3.490 2.228 2.366 0.613 2.010 0.109
H 1.511 1.380 2.997 1.561 1.375 2.945 -0.763 0.611 -1.223 0.011

Sum of the work: 3.075 eV. Energy above the relaxed shape: 2.972 eV